# Computed conformers of NC(=O)[C@H]1C[C@H]1/C=C/B(O)O (isolated molecules, atoms numbered as in the SMILES, hydrogens last, machine-learned potential, ±0.4 kJ/mol)

conformer	shape	ΔE (kJ/mol)
1	H12-N1-C2-O3 -6°; N1-C2-C4-C5 162°; C5-C6-C7-C8 -148°; C7-C8-B9-O10 7°; C8-B9-O10-H20 2°	0.0
2	H12-N1-C2-O3 -9°; N1-C2-C4-C5 165°; C5-C6-C7-C8 -145°; C7-C8-B9-O10 3°; C8-B9-O10-H20 -179°	4.7
3	H12-N1-C2-O3 -7°; N1-C2-C4-C5 162°; C5-C6-C7-C8 -149°; C7-C8-B9-O10 7°; C8-B9-O10-H20 2°	9.6